Computed bond dissociation enthalpies (gas phase, 298.15 K, ±0.02 eV)

O=C(O)OCc1ccncc1:

| bond | radicals formed | bond dissociation enthalpy (eV) |
| --- | --- | --- |
| C-H | O=C(O)OCc1[c]cncc1 + [H] | 4.922 |
| C-O | O=[C]OCc1ccncc1 + [OH] | 4.855 |
| O-H | [O]C(=O)OCc1ccncc1 + [H] | 4.800 |
| C-H | O=C(O)OCc1c[c]ncc1 + [H] | 4.663 |
| C-C | [CH2]OC(=O)O + [c]1ccncc1 | 4.396 |
| C-O | O=[C]O + [O]Cc1ccncc1 | 4.384 |
| C-H | O=C(O)O[CH]c1ccncc1 + [H] | 3.759 |
| C-O | [O]C(=O)O + [CH2]c1ccncc1 | 3.338 |

C#CCCOC(=O)OC:

| bond | radicals formed | bond dissociation enthalpy (eV) |
| --- | --- | --- |
| C-H | [C]#CCCOC(=O)OC + [H] | 5.787 |
| C-C | [C]#C + [CH2]COC(=O)OC | 5.452 |
| C-O | C#CCCO[C]=O + C[O] | 4.456 |
| C-O | C#CCC[O] + CO[C]=O | 4.426 |
| C-H | C#CCCOC(=O)O[CH2] + [H] | 4.333 |
| C-H | C#CC[CH]OC(=O)OC + [H] | 4.319 |
| C-O | C#CC[CH2] + COC([O])=O | 3.922 |
| C-H | C#C[CH]COC(=O)OC + [H] | 3.914 |
| C-O | C#CCCOC([O])=O + [CH3] | 3.831 |
| C-C | C#C[CH2] + [CH2]OC(=O)OC | 3.418 |

C#CCCOC(=O)OCC#CC:

| bond | radicals formed | bond dissociation enthalpy (eV) |
| --- | --- | --- |
| C-H | [C]#CCCOC(=O)OCC#CC + [H] | 5.784 |
| C-C | [C]#CCOC(=O)OCCC#C + [CH3] | 5.493 |
| C-C | [C]#C + [CH2]COC(=O)OCC#CC | 5.458 |
| C-C | C#CCCOC(=O)O[CH2] + [C]#CC | 5.267 |
| C-O | C#CCCO[C]=O + CC#CC[O] | 4.440 |
| C-O | C#CCC[O] + CC#CCO[C]=O | 4.417 |
| C-H | C#CC[CH]OC(=O)OCC#CC + [H] | 4.330 |
| C-H | C#CCCOC(=O)OCC#C[CH2] + [H] | 3.965 |
| C-O | C#CC[CH2] + CC#CCOC([O])=O | 3.928 |
| C-H | C#C[CH]COC(=O)OCC#CC + [H] | 3.921 |
| C-H | C#CCCOC(=O)O[CH]C#CC + [H] | 3.805 |
| C-C | C#C[CH2] + [CH2]OC(=O)OCC#CC | 3.427 |
| C-O | C#CCCOC([O])=O + [CH2]C#CC | 3.276 |

C#CCCOC(=O)OC[Si](C)(C)C:

| bond | radicals formed | bond dissociation enthalpy (eV) |
| --- | --- | --- |
| C-H | [C]#CCCOC(=O)OC[Si](C)(C)C + [H] | 5.783 |
| C-C | [C]#C + [CH2]COC(=O)OC[Si](C)(C)C | 5.455 |
| C-H | C#CCCOC(=O)OC[Si]([CH2])(C)C + [H] | 4.405 |
| C-O | C#CCC[O] + C[Si](C)(C)CO[C]=O | 4.402 |
| C-H | C#CC[CH]OC(=O)OC[Si](C)(C)C + [H] | 4.315 |
| C-H | C#CCCOC(=O)O[CH][Si](C)(C)C + [H] | 4.078 |
| C-O | C#CCCO[C]=O + C[Si](C)(C)C[O] | 4.055 |
| C-Si | C#CCCOC(=O)OC[Si](C)C + [CH3] | 4.039 |
| C-H | C#C[CH]COC(=O)OC[Si](C)(C)C + [H] | 3.915 |
| C-O | C#CC[CH2] + C[Si](C)(C)COC([O])=O | 3.889 |
| C-Si | C#CCCOC(=O)O[CH2] + C[Si](C)C | 3.804 |
| C-O | C#CCCOC([O])=O + [CH2][Si](C)(C)C | 3.665 |
| C-C | C#C[CH2] + [CH2]OC(=O)OC[Si](C)(C)C | 3.416 |

C#CCCOC(=O)OCc1ccc(C)cc1:

| bond | radicals formed | bond dissociation enthalpy (eV) |
| --- | --- | --- |
| C-H | [C]#CCCOC(=O)OCc1ccc(C)cc1 + [H] | 5.780 |
| C-C | [C]#C + [CH2]COC(=O)OCc1ccc(C)cc1 | 5.463 |
| C-H | C#CCCOC(=O)OCc1[c]cc(C)cc1 + [H] | 4.898 |
| C-H | C#CCCOC(=O)OCc1c[c]c(C)cc1 + [H] | 4.885 |
| C-C | C#CCCOC(=O)OCc1cc[c]cc1 + [CH3] | 4.485 |
| C-C | C#CCCOC(=O)O[CH2] + Cc1cc[c]cc1 | 4.470 |
| C-O | C#CCCO[C]=O + Cc1ccc(C[O])cc1 | 4.466 |
| C-O | C#CCC[O] + Cc1ccc(CO[C]=O)cc1 | 4.415 |
| C-H | C#CC[CH]OC(=O)OCc1ccc(C)cc1 + [H] | 4.339 |
| C-O | C#CC[CH2] + Cc1ccc(COC([O])=O)cc1 | 3.922 |
| C-H | C#C[CH]COC(=O)OCc1ccc(C)cc1 + [H] | 3.917 |
| C-H | C#CCCOC(=O)OCc1ccc([CH2])cc1 + [H] | 3.880 |
| C-H | C#CCCOC(=O)O[CH]c1ccc(C)cc1 + [H] | 3.799 |
| C-C | C#C[CH2] + [CH2]OC(=O)OCc1ccc(C)cc1 | 3.427 |
| C-O | C#CCCOC([O])=O + [CH2]c1ccc(C)cc1 | 3.362 |

C=C(C)COC(=O)OC:

| bond | radicals formed | bond dissociation enthalpy (eV) |
| --- | --- | --- |
| C-H | [CH]=C(C)COC(=O)OC + [H] | 4.872 |
| C-O | C=C(C)C[O] + CO[C]=O | 4.430 |
| C-O | C=C(C)CO[C]=O + C[O] | 4.429 |
| C-C | C=[C]COC(=O)OC + [CH3] | 4.406 |
| C-H | [CH2]OC(=O)OCC(=C)C + [H] | 4.325 |
| C-C | C=[C]C + [CH2]OC(=O)OC | 4.255 |
| C-H | [CH2]C(=C)COC(=O)OC + [H] | 3.871 |
| C-O | C=C(C)COC([O])=O + [CH3] | 3.808 |
| C-H | C=C(C)[CH]OC(=O)OC + [H] | 3.695 |
| C-O | [CH2]C(=C)C + COC([O])=O | 3.296 |

C=C(C)COC(=O)OCNC(C)=O:

| bond | radicals formed | bond dissociation enthalpy (eV) |
| --- | --- | --- |
| C-H | [CH]=C(C)COC(=O)OCNC(C)=O + [H] | 4.878 |
| N-H | C=C(C)COC(=O)OC[N]C(C)=O + [H] | 4.857 |
| C-O | C=C(C)CO[C]=O + CC(=O)NC[O] | 4.466 |
| C-O | C=C(C)C[O] + CC(=O)NCO[C]=O | 4.458 |
| C-C | C=[C]COC(=O)OCNC(C)=O + [CH3] | 4.429 |
| C-H | C=C(C)COC(=O)O[CH]NC(C)=O + [H] | 4.330 |
| C-N | [CH2]OC(=O)OCC(=C)C + CC([NH])=O | 4.312 |
| C-N | C=C(C)COC(=O)OC[NH] + C[C]=O | 4.293 |
| C-H | [CH2]C(=O)NCOC(=O)OCC(=C)C + [H] | 4.267 |
| C-C | C=[C]C + [CH2]OC(=O)OCNC(C)=O | 4.266 |
| C-H | [CH2]C(=C)COC(=O)OCNC(C)=O + [H] | 3.978 |
| C-C | C=C(C)COC(=O)OCN[C]=O + [CH3] | 3.869 |
| C-O | C=C(C)COC([O])=O + [CH2]NC(C)=O | 3.769 |
| C-H | C=C(C)[CH]OC(=O)OCNC(C)=O + [H] | 3.699 |
| C-O | [CH2]C(=C)C + CC(=O)NCOC([O])=O | 3.346 |

C=C(C)COC(=O)OCS(C)(=O)=O:

| bond | radicals formed | bond dissociation enthalpy (eV) |
| --- | --- | --- |
| C-H | [CH]=C(C)COC(=O)OCS(C)(=O)=O + [H] | 4.862 |
| C-H | [CH2]S(=O)(=O)COC(=O)OCC(=C)C + [H] | 4.528 |
| C-O | C=C(C)C[O] + CS(=O)(=O)CO[C]=O | 4.494 |
| C-O | C=C(C)CO[C]=O + CS(=O)(=O)C[O] | 4.408 |
| C-C | C=[C]COC(=O)OCS(C)(=O)=O + [CH3] | 4.374 |
| C-H | C=C(C)COC(=O)O[CH]S(C)(=O)=O + [H] | 4.321 |
| C-C | C=[C]C + [CH2]OC(=O)OCS(C)(=O)=O | 4.307 |
| C-H | [CH2]C(=C)COC(=O)OCS(C)(=O)=O + [H] | 3.878 |
| C-O | C=C(C)COC([O])=O + [CH2]S(C)(=O)=O | 3.805 |
| C-H | C=C(C)[CH]OC(=O)OCS(C)(=O)=O + [H] | 3.743 |
| C-O | [CH2]C(=C)C + CS(=O)(=O)COC([O])=O | 3.405 |
| C-S | C=C(C)COC(=O)OC[S](=O)=O + [CH3] | 3.115 |
| C-S | [CH2]OC(=O)OCC(=C)C + C[S](=O)=O | 2.919 |